Computed conformers (gas phase, atoms numbered as in the SMILES, hydrogens last, from a machine-learned potential, ±0.4 kJ/mol):

**O=C=C(Cc1ccccc1)OC(F)(F)F**

conformer,shape,ΔE (kJ/mol)
1,C2-C3-C4-C5 -3°; C3-C4-C5-C6 -83°; C2-C3-O11-C12 91°; C3-O11-C12-F13 177°,0.00
2,C2-C3-C4-C5 -117°; C3-C4-C5-C6 -107°; C2-C3-O11-C12 -95°; C3-O11-C12-F13 -57°,3.35
3,C2-C3-C4-C5 -99°; C3-C4-C5-C6 143°; C2-C3-O11-C12 -88°; C3-O11-C12-F13 -56°,8.02

**O=C=C(Cc1ccccc1)c1cccs1**

conformer,shape,ΔE (kJ/mol)
1,C2-C3-C4-C5 -114°; C3-C4-C5-C6 36°; C2-C3-C11-C12 175°,0.00
2,C2-C3-C4-C5 -117°; C3-C4-C5-C6 -121°; C2-C3-C11-C12 33°,1.44
3,C2-C3-C4-C5 -117°; C3-C4-C5-C6 47°; C2-C3-C11-C12 11°,1.80
4,C2-C3-C4-C5 112°; C3-C4-C5-C6 -85°; C2-C3-C11-C12 -53°,1.97
5,C2-C3-C4-C5 115°; C3-C4-C5-C6 123°; C2-C3-C11-C12 -132°,2.36

**O=C=C(Cc1ccco1)C(=O)O**

conformer,shape,ΔE (kJ/mol)
1,C2-C3-C4-C5 -95°; C3-C4-C5-C6 -101°; C2-C3-C10-O11 -180°; C3-C10-O12-H18 -180°,0.00
2,C2-C3-C4-C5 -70°; C3-C4-C5-C6 119°; C2-C3-C10-O11 -179°; C3-C10-O12-H18 -180°,4.79
3,C2-C3-C4-C5 -95°; C3-C4-C5-C6 -107°; C2-C3-C10-O11 0°; C3-C10-O12-H18 -180°,7.54
4,C2-C3-C4-C5 -86°; C3-C4-C5-C6 117°; C2-C3-C10-O11 2°; C3-C10-O12-H18 180°,11.70

**O=C=C(Cc1ccco1)C1CC1**

conformer,shape,ΔE (kJ/mol)
1,C2-C3-C4-C5 -115°; C3-C4-C5-C6 -109°; C2-C3-C10-C11 -105°,0.00
2,C2-C3-C4-C5 -110°; C3-C4-C5-C6 16°; C2-C3-C10-C11 -104°,0.36
3,C2-C3-C4-C5 120°; C3-C4-C5-C6 -87°; C2-C3-C10-C11 -101°,1.63
4,C2-C3-C4-C5 -113°; C3-C4-C5-C6 103°; C2-C3-C10-C11 -34°,2.34
5,C2-C3-C4-C5 71°; C3-C4-C5-C6 -113°; C2-C3-C10-C11 -33°,6.79

**O=C=C(Cc1ccco1)OC(F)(F)F**

conformer,shape,ΔE (kJ/mol)
1,C2-C3-C4-C5 -2°; C3-C4-C5-C6 107°; C2-C3-O10-C11 -92°; C3-O10-C11-F12 -57°,0.00
2,C2-C3-C4-C5 -112°; C3-C4-C5-C6 -112°; C2-C3-O10-C11 -93°; C3-O10-C11-F12 -56°,0.83
3,C2-C3-C4-C5 -114°; C3-C4-C5-C6 97°; C2-C3-O10-C11 -92°; C3-O10-C11-F12 -176°,4.87

**O=C=C(Cc1ccco1)c1ccc(F)cc1**

conformer,shape,ΔE (kJ/mol)
1,C2-C3-C4-C5 -110°; C3-C4-C5-C6 13°; C2-C3-C10-C11 -179°,0.00
2,C2-C3-C4-C5 -109°; C3-C4-C5-C6 -124°; C2-C3-C10-C11 1°,2.14
3,C2-C3-C4-C5 -113°; C3-C4-C5-C6 -123°; C2-C3-C10-C11 -172°,2.23